## Reaction enthalpies from bond strengths, computed (gas phase, 298.15 K, bond dissociation enthalpies in kJ/mol, ±2 kJ/mol)

CCCNC(=O)OCC(=O)O + N (ammonia) → NCC(=O)O (glycine) + CCCNC(=O)O
Broken: C-O in CCCNC(=O)OCC(=O)O 348.9, N-H in N (ammonia) 448.6
Formed: C-N in NCC(=O)O (glycine) 344.9, O-H in CCCNC(=O)O 459.8
ΔH = 797.5 - 804.7 = -7.2 kJ/mol